**Electron affinities of radicals (computed, isolated molecules, 298.15 K, from a machine-learned potential, ±0.5 kcal/mol)**

| radical | anion | electron affinity (kcal/mol) |
| --- | --- | --- |
| O=COc1cscc1[S] | O=COc1cscc1[S-] | 62.9 |